# Computed bond dissociation enthalpy by substituent (gas phase, 298.15 K, from a machine-learned potential, ±0.02 eV)

substituent: molecule, product, bond dissociation enthalpy (eV)
- carboxy: CC(C)(C)CC(O)C(=O)O, CC(C)(C)C[C](O)C(=O)O + [H], 3.472
- 4-methylphenyl: Cc1ccc(C(O)CC(C)(C)C)cc1, Cc1ccc([C](O)CC(C)(C)C)cc1 + [H], 3.535
- cyano: CC(C)(C)CC(O)C#N, CC(C)(C)C[C](O)C#N + [H], 3.618
- trimethylsilyl: CC(C)(C)CC(O)[Si](C)(C)C, CC(C)(C)C[C](O)[Si](C)(C)C + [H], 3.756
- methylsulfonyl: CC(C)(C)CC(O)S(C)(=O)=O, CC(C)(C)C[C](O)S(C)(=O)=O + [H], 3.936
- aminomethyl: CC(C)(C)CC(O)CN, CC(C)(C)C[C](O)CN + [H], 3.979
- 2-oxopropyl: CC(=O)CC(O)CC(C)(C)C, CC(=O)C[C](O)CC(C)(C)C + [H], 4.001
- allyl: C=CCC(O)CC(C)(C)C, C=CC[C](O)CC(C)(C)C + [H], 4.022
- carboxymethyl: CC(C)(C)CC(O)CC(=O)O, CC(C)(C)C[C](O)CC(=O)O + [H], 4.025
- methyl: CC(O)CC(C)(C)C, C[C](O)CC(C)(C)C + [H], 4.029
- ethyl: CCC(O)CC(C)(C)C, CC[C](O)CC(C)(C)C + [H], 4.032
- fluoromethyl: CC(C)(C)CC(O)CF, CC(C)(C)C[C](O)CF + [H], 4.037
- propargyl: C#CCC(O)CC(C)(C)C, C#CC[C](O)CC(C)(C)C + [H], 4.055
- H: CC(C)(C)CCO, CC(C)(C)C[CH]O + [H], 4.068
- bromo: CC(C)(C)CC(O)Br, CC(C)(C)C[C](O)Br + [H], 4.104
- hydroxy: CC(C)(C)CC(O)O, CC(C)(C)C[C](O)O + [H], 4.115
- methoxy: COC(O)CC(C)(C)C, CO[C](O)CC(C)(C)C + [H], 4.137

- bromo: O=CCNC(=O)c1cccc(Br)c1, O=[C]NCC=O + Brc1c[c]ccc1, 4.414
- chloro: O=CCNC(=O)c1cccc(Cl)c1, O=[C]NCC=O + Clc1c[c]ccc1, 4.415
- cyano: N#Cc1cccc(C(=O)NCC=O)c1, N#Cc1c[c]ccc1 + O=[C]NCC=O, 4.422
- fluoro: O=CCNC(=O)c1cccc(F)c1, O=[C]NCC=O + Fc1c[c]ccc1, 4.425
- formyl: O=CCNC(=O)c1cccc(C=O)c1, O=[C]NCC=O + O=Cc1c[c]ccc1, 4.427
- hydroxymethyl: O=CCNC(=O)c1cccc(CO)c1, O=[C]NCC=O + OCc1c[c]ccc1, 4.428
- H: O=CCNC(=O)c1ccccc1, O=[C]NCC=O + [c]1ccccc1, 4.428
- ethynyl: C#Cc1cccc(C(=O)NCC=O)c1, C#Cc1c[c]ccc1 + O=[C]NCC=O, 4.429
- trifluoromethyl: O=CCNC(=O)c1cccc(C(F)(F)F)c1, O=[C]NCC=O + FC(F)(F)c1c[c]ccc1, 4.430
- nitro: O=CCNC(=O)c1cccc([N+](=O)[O-])c1, O=[C]NCC=O + O=[N+]([O-])c1c[c]ccc1, 4.430
- methylsulfonyl: CS(=O)(=O)c1cccc(C(=O)NCC=O)c1, CS(=O)(=O)c1c[c]ccc1 + O=[C]NCC=O, 4.431
- vinyl: C=Cc1cccc(C(=O)NCC=O)c1, C=Cc1c[c]ccc1 + O=[C]NCC=O, 4.431
- mercapto: O=CCNC(=O)c1cccc(S)c1, O=[C]NCC=O + Sc1c[c]ccc1, 4.431
- methyl: Cc1cccc(C(=O)NCC=O)c1, Cc1c[c]ccc1 + O=[C]NCC=O, 4.434
- ethyl: CCc1cccc(C(=O)NCC=O)c1, CCc1c[c]ccc1 + O=[C]NCC=O, 4.436
- carboxy: O=CCNC(=O)c1cccc(C(=O)O)c1, O=[C]NCC=O + O=C(O)c1c[c]ccc1, 4.436
- isopropyl: CC(C)c1cccc(C(=O)NCC=O)c1, CC(C)c1c[c]ccc1 + O=[C]NCC=O, 4.438
- phenyl: O=CCNC(=O)c1cccc(-c2ccccc2)c1, O=[C]NCC=O + [c]1cccc(-c2ccccc2)c1, 4.438
- acetoxy: CC(=O)Oc1cccc(C(=O)NCC=O)c1, CC(=O)Oc1c[c]ccc1 + O=[C]NCC=O, 4.439
- methoxycarbonyl: COC(=O)c1cccc(C(=O)NCC=O)c1, COC(=O)c1c[c]ccc1 + O=[C]NCC=O, 4.440
- acetyl: CC(=O)c1cccc(C(=O)NCC=O)c1, CC(=O)c1c[c]ccc1 + O=[C]NCC=O, 4.441
- tert-butyl: CC(C)(C)c1cccc(C(=O)NCC=O)c1, CC(C)(C)c1c[c]ccc1 + O=[C]NCC=O, 4.442
- aminomethyl: NCc1cccc(C(=O)NCC=O)c1, NCc1c[c]ccc1 + O=[C]NCC=O, 4.443
- methylthio: CSc1cccc(C(=O)NCC=O)c1, CSc1c[c]ccc1 + O=[C]NCC=O, 4.445
- cyclopropyl: O=CCNC(=O)c1cccc(C2CC2)c1, O=[C]NCC=O + [c]1cccc(C2CC2)c1, 4.447
- amino: Nc1cccc(C(=O)NCC=O)c1, Nc1c[c]ccc1 + O=[C]NCC=O, 4.448
- dimethylamino: CN(C)c1cccc(C(=O)NCC=O)c1, CN(C)c1c[c]ccc1 + O=[C]NCC=O, 4.452
- methoxy: COc1cccc(C(=O)NCC=O)c1, COc1c[c]ccc1 + O=[C]NCC=O, 4.452
- hydroxy: O=CCNC(=O)c1cccc(O)c1, O=[C]NCC=O + Oc1c[c]ccc1, 4.453
- carbamoyl: NC(=O)c1cccc(C(=O)NCC=O)c1, NC(=O)c1c[c]ccc1 + O=[C]NCC=O, 4.459
- acetamido: CC(=O)Nc1cccc(C(=O)NCC=O)c1, CC(=O)Nc1c[c]ccc1 + O=[C]NCC=O, 4.460